Effects of one substituent (computed, isolated molecules, 298.15 K, ±2 kJ/mol)

Bond dissociation enthalpy

substituent: molecule; product; bond dissociation enthalpy (kJ/mol)
methylthio: CSC(CN)CS; [CH2]C(CS)SC + [NH2]; 358
4-chlorophenyl: NCC(CS)c1ccc(Cl)cc1; [NH2] + [CH2]C(CS)c1ccc(Cl)cc1; 359
H: NCCCS; [NH2] + [CH2]CCS; 360
methyl: CC(CN)CS; [CH2]C(C)CS + [NH2]; 363
2-thienyl: NCC(CS)c1cccs1; [NH2] + [CH2]C(CS)c1cccs1; 363
cyano: N#CC(CN)CS; [CH2]C(C#N)CS + [NH2]; 364
chloro: NCC(Cl)CS; [NH2] + [CH2]C(Cl)CS; 364
trifluoromethyl: NCC(CS)C(F)(F)F; [NH2] + [CH2]C(CS)C(F)(F)F; 365
2-hydroxyethyl: NCC(CS)CCO; [NH2] + [CH2]C(CS)CCO; 370

dimethylamino: CCc1ccc(N(C)C)nn1; CCc1c[c]c(N(C)C)nn1 + [H]; 454
vinyl: C=Cc1ccc(CC)nn1; C=Cc1[c]cc(CC)nn1 + [H]; 460
isopropyl: CCc1ccc(C(C)C)nn1; CCc1c[c]c(C(C)C)nn1 + [H]; 461
methyl: CCc1ccc(C)nn1; CCc1c[c]c(C)nn1 + [H]; 462
ethyl: CCc1ccc(CC)nn1; CCc1[c]cc(CC)nn1 + [H]; 462
cyclopropyl: CCc1ccc(C2CC2)nn1; CCc1c[c]c(C2CC2)nn1 + [H]; 463
H: CCc1cccnn1; CCc1c[c]cnn1 + [H]; 465
bromo: CCc1ccc(Br)nn1; CCc1c[c]c(Br)nn1 + [H]; 470
cyano: CCc1ccc(C#N)nn1; CCc1c[c]c(C#N)nn1 + [H]; 471
methoxy: CCc1ccc(OC)nn1; CCc1c[c]c(OC)nn1 + [H]; 471
formyl: CCc1ccc(C=O)nn1; CCc1c[c]c(C=O)nn1 + [H]; 474
acetyl: CCc1ccc(C(C)=O)nn1; CCc1c[c]c(C(C)=O)nn1 + [H]; 475

Proton affinity

substituent: molecule; product; proton affinity (kJ/mol)
methoxy: COCOC(=O)C(N)C(C)(C)C; COCOC(=[OH+])C(N)C(C)(C)C; 857
benzyl: CC(C)(C)C(N)C(=O)OCCc1ccccc1; CC(C)(C)C(N)C(=[OH+])OCCc1ccccc1; 901
hydroxymethyl: CC(C)(C)C(N)C(=O)OCCO; CC(C)(C)C(N)C(=[OH+])OCCO; 903
isopropyl: CC(C)COC(=O)C(N)C(C)(C)C; CC(C)COC(=[OH+])C(N)C(C)(C)C; 904
tert-butyl: CC(C)(C)COC(=O)C(N)C(C)(C)C; CC(C)(C)COC(=[OH+])C(N)C(C)(C)C; 905
cyclopropyl: CC(C)(C)C(N)C(=O)OCC1CC1; CC(C)(C)C(N)C(=[OH+])OCC1CC1; 906
acetamido: CC(=O)NCOC(=O)C(N)C(C)(C)C; CC(=O)NCOC(=[OH+])C(N)C(C)(C)C; 906
phenyl: CC(C)(C)C(N)C(=O)OCc1ccccc1; CC(C)(C)C(N)C(=[OH+])OCc1ccccc1; 907